Enthalpies of isomers (calculated, isolated molecules, 298.15 K)

**C6H9NO4 (±0.02 eV)**

isomer: enthalpy above the lowest of these (eV)
CO/C(O)=C/C(=O)CC(N)=O: 0.000
CC(=O)CNC(=O)OCC=O: 0.301
CC/C=N/OC(=O)CC(=O)O: 1.272
O=C[C@H]1CCC[C@H]([N+](=O)[O-])O1: 3.503

**C16H18 (±0.03 eV)**

CCc1cccc(CCc2ccccc2)c1: 0.000
Cc1cccc(CCCc2ccccc2)c1: 0.028
CC[C@H](c1ccccc1)c1ccc(C)cc1: 0.056
CC(C)C(c1ccccc1)c1ccccc1: 0.105
c1ccc(CCCCc2ccccc2)cc1: 0.159

**C10H16O6S (±0.03 eV)**

CCO[C@]1(C(=O)OCCO)SCC[C@@H]1C(=O)O: 0.000
CS(=O)(=O)CC(=O)[C@H]1C[C@H](C(=O)O)CCCO1: 0.425

**C5H6F2N4O (±0.01 eV)**

CO/C(=C/n1ncnn1)C(F)F: 0.000
CO/C(=C\n1ncnn1)C(F)F: 0.039